## Heats of reaction, calculated (gas phase, 298.15 K, ±0.6 kcal/mol)

reaction: ΔH (kcal/mol) | Gibbs energy of reaction (kcal/mol) | log10 K
C=CC(C)(C)CS + 1,3-butadiene (C=CC=C) ⇌ CC(C)(CS)C1CC=CCC1: -37.3 | -22.1 | 16.2